# Calculated deprotonation enthalpies (gas phase, 298.15 K, ±0.5 kcal/mol)

## COC1(C)CSCN1

ion formed: atom | deprotonation enthalpy (kcal/mol)
COC1(C)CSC[N-]1: N | 367.9

## C=COC(S)C=C

C=COC([S-])C=C: S | 341.7

## NNC1CCCCCC1

N[N-]C1CCCCCC1: N | 389.7
[NH-]NC1CCCCCC1: N | 392.6

## Nc1cc(O)ccn1

Nc1cc([O-])ccn1: O | 341.8
[NH-]c1cc(O)ccn1: N | 361.1

## NCC1CCN(F)C1

[NH-]CC1CCN(F)C1: N | 385.5

## O=C(O)CCC(O)F

O=C([O-])CCC(O)F: O | 329.4
O=C(O)[CH-]CC(O)F: C | 354.2

## CCCCCCCO

CCCCCCC[O-]: O | 375.6